Bond dissociation enthalpy by substituent (computed, isolated molecules, 298.15 K, ±2 kJ/mol):

substituent	molecule	product	bond dissociation enthalpy (kJ/mol)
amino	CC(=O)Oc1ccc2ccc(N)nc2c1	CC(=O)Oc1[c]cc2ccc(N)nc2c1 + [H]	478.8
methylsulfonyl	CC(=O)Oc1ccc2ccc(S(C)(=O)=O)nc2c1	CC(=O)Oc1[c]cc2ccc(S(C)(=O)=O)nc2c1 + [H]	477.9
vinyl	C=Cc1ccc2ccc(OC(C)=O)cc2n1	C=Cc1ccc2c[c]c(OC(C)=O)cc2n1 + [H]	477.9
aminomethyl	CC(=O)Oc1ccc2ccc(CN)nc2c1	CC(=O)Oc1[c]cc2ccc(CN)nc2c1 + [H]	478.0
methylthio	CSc1ccc2ccc(OC(C)=O)cc2n1	CSc1ccc2c[c]c(OC(C)=O)cc2n1 + [H]	478.2
carboxy	CC(=O)Oc1ccc2ccc(C(=O)O)nc2c1	CC(=O)Oc1[c]cc2ccc(C(=O)O)nc2c1 + [H]	477.8
methoxy	COc1ccc2ccc(OC(C)=O)cc2n1	COc1ccc2c[c]c(OC(C)=O)cc2n1 + [H]	478.6
ethynyl	C#Cc1ccc2ccc(OC(C)=O)cc2n1	C#Cc1ccc2c[c]c(OC(C)=O)cc2n1 + [H]	477.7
ethyl	CCc1ccc2ccc(OC(C)=O)cc2n1	CCc1ccc2c[c]c(OC(C)=O)cc2n1 + [H]	478.0
bromo	CC(=O)Oc1ccc2ccc(Br)nc2c1	CC(=O)Oc1[c]cc2ccc(Br)nc2c1 + [H]	478.0
hydroxymethyl	CC(=O)Oc1ccc2ccc(CO)nc2c1	CC(=O)Oc1[c]cc2ccc(CO)nc2c1 + [H]	478.0
acetoxy	CC(=O)Oc1ccc2ccc(OC(C)=O)nc2c1	CC(=O)Oc1[c]cc2ccc(OC(C)=O)nc2c1 + [H]	478.0
acetyl	CC(=O)Oc1ccc2ccc(C(C)=O)nc2c1	CC(=O)Oc1[c]cc2ccc(C(C)=O)nc2c1 + [H]	477.7
methyl	CC(=O)Oc1ccc2ccc(C)nc2c1	CC(=O)Oc1[c]cc2ccc(C)nc2c1 + [H]	477.9
formyl	CC(=O)Oc1ccc2ccc(C=O)nc2c1	CC(=O)Oc1[c]cc2ccc(C=O)nc2c1 + [H]	477.6
tert-butyl	CC(=O)Oc1ccc2ccc(C(C)(C)C)nc2c1	CC(=O)Oc1[c]cc2ccc(C(C)(C)C)nc2c1 + [H]	477.9
hydroxy	CC(=O)Oc1ccc2ccc(O)nc2c1	CC(=O)Oc1[c]cc2ccc(O)nc2c1 + [H]	478.7
H	CC(=O)Oc1ccc2cccnc2c1	CC(=O)Oc1[c]cc2cccnc2c1 + [H]	477.8
isopropyl	CC(=O)Oc1ccc2ccc(C(C)C)nc2c1	CC(=O)Oc1[c]cc2ccc(C(C)C)nc2c1 + [H]	478.3
dimethylamino	CC(=O)Oc1ccc2ccc(N(C)C)nc2c1	CC(=O)Oc1[c]cc2ccc(N(C)C)nc2c1 + [H]	478.9
acetamido	CC(=O)Nc1ccc2ccc(OC(C)=O)cc2n1	CC(=O)Nc1ccc2c[c]c(OC(C)=O)cc2n1 + [H]	478.4
cyano	CC(=O)Oc1ccc2ccc(C#N)nc2c1	CC(=O)Oc1[c]cc2ccc(C#N)nc2c1 + [H]	477.7
cyclopropyl	CC(=O)Oc1ccc2ccc(C3CC3)nc2c1	CC(=O)Oc1[c]cc2ccc(C3CC3)nc2c1 + [H]	478.6
chloro	CC(=O)Oc1ccc2ccc(Cl)nc2c1	CC(=O)Oc1[c]cc2ccc(Cl)nc2c1 + [H]	478.0
methoxycarbonyl	COC(=O)c1ccc2ccc(OC(C)=O)cc2n1	COC(=O)c1ccc2c[c]c(OC(C)=O)cc2n1 + [H]	477.5
mercapto	CC(=O)Oc1ccc2ccc(S)nc2c1	CC(=O)Oc1[c]cc2ccc(S)nc2c1 + [H]	478.4
fluoro	CC(=O)Oc1ccc2ccc(F)nc2c1	CC(=O)Oc1[c]cc2ccc(F)nc2c1 + [H]	478.3
carbamoyl	CC(=O)Oc1ccc2ccc(C(N)=O)nc2c1	CC(=O)Oc1[c]cc2ccc(C(N)=O)nc2c1 + [H]	477.9
nitro	CC(=O)Oc1ccc2ccc([N+](=O)[O-])nc2c1	CC(=O)Oc1[c]cc2ccc([N+](=O)[O-])nc2c1 + [H]	477.7
trifluoromethyl	CC(=O)Oc1ccc2ccc(C(F)(F)F)nc2c1	CC(=O)Oc1[c]cc2ccc(C(F)(F)F)nc2c1 + [H]	477.0

substituent	molecule	product	bond dissociation enthalpy (kJ/mol)
benzyl	CC(CF)CCc1ccccc1	CC([CH]F)CCc1ccccc1 + [H]	417.1
methoxycarbonyl	COC(=O)CC(C)CF	COC(=O)CC(C)[CH]F + [H]	418.4
chloro	CC(CF)CCl	CC([CH]F)CCl + [H]	419.2
formyl	CC(CF)CC=O	CC([CH]F)CC=O + [H]	418.2
tert-butyl	CC(CF)CC(C)(C)C	CC([CH]F)CC(C)(C)C + [H]	416.8
cyclopropyl	CC(CF)CC1CC1	CC([CH]F)CC1CC1 + [H]	416.8
cyano	CC(CF)CC#N	CC([CH]F)CC#N + [H]	419.7
acetoxy	CC(=O)OCC(C)CF	CC(=O)OCC(C)[CH]F + [H]	420.8
aminomethyl	CC(CF)CCN	CC([CH]F)CCN + [H]	418.0
fluoro	CC(CF)CF	CC([CH]F)CF + [H]	419.8
carboxy	CC(CF)CC(=O)O	CC([CH]F)CC(=O)O + [H]	421.0
methylsulfonyl	CC(CF)CS(C)(=O)=O	CC([CH]F)CS(C)(=O)=O + [H]	420.0
trifluoromethyl	CC(CF)CC(F)(F)F	CC([CH]F)CC(F)(F)F + [H]	419.7
nitro	CC(CF)C[N+](=O)[O-]	CC([CH]F)C[N+](=O)[O-] + [H]	418.4
ethynyl	C#CCC(C)CF	C#CCC(C)[CH]F + [H]	418.7
methoxy	COCC(C)CF	COCC(C)[CH]F + [H]	420.2
dimethylamino	CC(CF)CN(C)C	CC([CH]F)CN(C)C + [H]	417.4
amino	CC(CN)CF	CC([CH]F)CN + [H]	416.8
methylthio	CSCC(C)CF	CSCC(C)[CH]F + [H]	418.6
isopropyl	CC(C)CC(C)CF	CC(C)CC(C)[CH]F + [H]	418.0
hydroxy	CC(CO)CF	CC([CH]F)CO + [H]	419.3
mercapto	CC(CF)CS	CC([CH]F)CS + [H]	418.7
carbamoyl	CC(CF)CC(N)=O	CC([CH]F)CC(N)=O + [H]	419.1
ethyl	CCCC(C)CF	CCCC(C)[CH]F + [H]	417.5
vinyl	C=CCC(C)CF	C=CCC(C)[CH]F + [H]	418.3
acetyl	CC(=O)CC(C)CF	CC(=O)CC(C)[CH]F + [H]	420.0
acetamido	CC(=O)NCC(C)CF	CC(=O)NCC(C)[CH]F + [H]	417.1
methyl	CCC(C)CF	CCC(C)[CH]F + [H]	417.5
H	CC(C)CF	CC(C)[CH]F + [H]	416.4
hydroxymethyl	CC(CF)CCO	CC([CH]F)CCO + [H]	417.8
bromo	CC(CF)CBr	CC([CH]F)CBr + [H]	419.1
phenyl	CC(CF)Cc1ccccc1	CC([CH]F)Cc1ccccc1 + [H]	418.9

substituent	molecule	product	bond dissociation enthalpy (kJ/mol)
methoxy	COC(=O)c1cccc(OC)c1	COC(=O)c1cc[c]c(OC)c1 + [H]	474.2
2-hydroxyethyl	COC(=O)c1cccc(CCO)c1	COC(=O)c1cc[c]c(CCO)c1 + [H]	472.1
methylthio	COC(=O)c1cccc(SC)c1	COC(=O)c1cc[c]c(SC)c1 + [H]	474.4
methoxycarbonyl	COC(=O)c1cccc(C(=O)OC)c1	COC(=O)c1[c]ccc(C(=O)OC)c1 + [H]	476.8
acetyl	COC(=O)c1cccc(C(C)=O)c1	COC(=O)c1cc[c]c(C(C)=O)c1 + [H]	470.7
hydroxymethyl	COC(=O)c1cccc(CO)c1	COC(=O)c1cc[c]c(CO)c1 + [H]	472.8
mercapto	COC(=O)c1cccc(S)c1	COC(=O)c1cc[c]c(S)c1 + [H]	474.7
vinyl	C=Cc1cccc(C(=O)OC)c1	C=Cc1[c]ccc(C(=O)OC)c1 + [H]	469.8
H	COC(=O)c1ccccc1 (methoxycarbonylbenzene)	COC(=O)c1cc[c]cc1 + [H]	471.9
nitro	COC(=O)c1cccc([N+](=O)[O-])c1	COC(=O)c1cc[c]c([N+](=O)[O-])c1 + [H]	484.2
dihydroxyboryl	COC(=O)c1cccc(B(O)O)c1	COC(=O)c1cc[c]c(B(O)O)c1 + [H]	464.5
phenyl	COC(=O)c1cccc(-c2ccccc2)c1	COC(=O)c1cc[c]c(-c2ccccc2)c1 + [H]	471.2
ethynyl	C#Cc1cccc(C(=O)OC)c1	C#Cc1[c]ccc(C(=O)OC)c1 + [H]	477.4
carbamoyl	COC(=O)c1cccc(C(N)=O)c1	COC(=O)c1cc[c]c(C(N)=O)c1 + [H]	467.1
benzyl	COC(=O)c1cccc(Cc2ccccc2)c1	COC(=O)c1cc[c]c(Cc2ccccc2)c1 + [H]	472.2
cyanomethyl	COC(=O)c1cccc(CC#N)c1	COC(=O)c1cc[c]c(CC#N)c1 + [H]	477.4
silyl	COC(=O)c1cccc([SiH3])c1	COC(=O)c1cc[c]c([SiH3])c1 + [H]	465.9